## Proton affinities of C=CC(OC=N)P(C)C (computed, gas phase, 298.15 K, from a machine-learned potential, ±0.02 eV)

| ion formed | atom | proton affinity (eV) |
| --- | --- | --- |
| C=CC(OC=N)[PH+](C)C | P | 9.957 |
| C=CC(OC=[NH2+])P(C)C | N | 9.724 |
| C=CC([OH+]C=N)P(C)C | O | 8.172 |